Bond lengths and angles, computed (gas phase, atoms numbered as in the SMILES, hydrogens last):

NNc1nsc(F)n1:

| bond | length (Å) |
| --- | --- |
| N1-N2 | 1.405 |
| N2-C3 | 1.364 |
| C3:N4 | 1.315 |
| N4:S5 | 1.661 |
| S5:C6 | 1.713 |
| C6-F7 | 1.310 |
| C6:N8 | 1.285 |
| N8:C3 | 1.378 |

| angle | value (degrees) |
| --- | --- |
| N1-N2-C3 | 119.4 |
| N2-C3-N4 | 121.9 |
| N2-C3-N8 | 117.5 |
| N4-C3-N8 | 120.6 |
| C3-N4-S5 | 107.2 |
| N4-S5-C6 | 91.0 |
| S5-C6-F7 | 122.1 |
| S5-C6-N8 | 115.0 |
| F7-C6-N8 | 122.9 |
| C6-N8-C3 | 106.2 |

O=C(O)c1cccc(NC(=O)c2coc(NO)n2)c1:

| bond | length (Å) |
| --- | --- |
| O1=C2 | 1.206 |
| C2-O3 | 1.348 |
| C2-C4 | 1.483 |
| C4:C5 | 1.394 |
| C5:C6 | 1.388 |
| C6:C7 | 1.391 |
| C7:C8 | 1.398 |
| C8-N9 | 1.401 |
| N9-C10 | 1.362 |
| C10=O11 | 1.218 |
| C10-C12 | 1.478 |
| C12:C13 | 1.349 |
| C13:O14 | 1.371 |
| O14:C15 | 1.343 |
| C15-N16 | 1.383 |
| N16-O17 | 1.421 |
| C15:N18 | 1.290 |
| C8:C19 | 1.393 |
| C19:C4 | 1.389 |
| N18:C12 | 1.397 |

| angle | value (degrees) |
| --- | --- |
| O1-C2-O3 | 122.3 |
| O1-C2-C4 | 124.8 |
| O3-C2-C4 | 113.0 |
| C2-C4-C5 | 122.2 |
| C2-C4-C19 | 117.3 |
| C5-C4-C19 | 120.5 |
| C4-C5-C6 | 118.9 |
| C5-C6-C7 | 121.4 |
| C6-C7-C8 | 119.3 |
| C7-C8-N9 | 123.3 |
| C7-C8-C19 | 119.7 |
| N9-C8-C19 | 117.0 |
| C8-N9-C10 | 128.4 |
| N9-C10-O11 | 126.2 |

CS(=O)(=O)C#Cn1nnnc1C(F)(F)F:

| bond | length (Å) |
| --- | --- |
| C1-S2 | 1.757 |
| S2=O3 | 1.423 |
| S2=O4 | 1.423 |
| S2-C5 | 1.729 |
| C5#C6 | 1.204 |
| C6-N7 | 1.347 |
| N7:N8 | 1.371 |
| N8:N9 | 1.276 |
| N9:N10 | 1.371 |
| N10:C11 | 1.300 |
| C11-C12 | 1.503 |
| C12-F13 | 1.334 |
| C12-F14 | 1.330 |
| C12-F15 | 1.317 |
| C11:N7 | 1.356 |

| angle | value (degrees) |
| --- | --- |
| C1-S2-O3 | 109.1 |
| C1-S2-O4 | 109.2 |
| C1-S2-C5 | 101.6 |
| O3-S2-O4 | 121.5 |
| O3-S2-C5 | 107.0 |
| O4-S2-C5 | 106.6 |
| S2-C5-C6 | 178.0 |
| C5-C6-N7 | 178.5 |
| C6-N7-N8 | 122.6 |
| C6-N7-C11 | 130.4 |
| N8-N7-C11 | 107.0 |
| N7-N8-N9 | 106.2 |
| N8-N9-N10 | 111.9 |
| N9-N10-C11 | 105.4 |

C1=C(C2CC2)C1:

| bond | length (Å) |
| --- | --- |
| C1=C2 | 1.297 |
| C2-C3 | 1.455 |
| C3-C4 | 1.506 |
| C4-C5 | 1.495 |
| C2-C6 | 1.505 |
| C6-C1 | 1.508 |
| C5-C3 | 1.515 |

| angle | value (degrees) |
| --- | --- |
| C2-C1-C6 | 64.4 |
| C1-C2-C3 | 150.7 |
| C1-C2-C6 | 64.6 |
| C3-C2-C6 | 144.5 |
| C2-C3-C4 | 118.7 |
| C2-C3-C5 | 118.2 |
| C4-C3-C5 | 59.3 |
| C3-C4-C5 | 60.7 |
| C4-C5-C3 | 60.0 |
| C2-C6-C1 | 51.0 |

O=C(CO)CC(=O)CO:

| bond | length (Å) |
| --- | --- |
| O1=C2 | 1.207 |
| C2-C3 | 1.522 |
| C3-O4 | 1.403 |
| C2-C5 | 1.525 |
| C5-C6 | 1.508 |
| C6=O7 | 1.217 |
| C6-C8 | 1.504 |
| C8-O9 | 1.393 |

| angle | value (degrees) |
| --- | --- |
| O1-C2-C3 | 121.2 |
| O1-C2-C5 | 121.2 |
| C3-C2-C5 | 117.7 |
| C2-C3-O4 | 114.7 |
| C2-C5-C6 | 109.9 |
| C5-C6-O7 | 122.8 |
| C5-C6-C8 | 117.2 |
| O7-C6-C8 | 120.0 |
| C6-C8-O9 | 112.3 |

COCCC(=S)OC:

| bond | length (Å) |
| --- | --- |
| C1-O2 | 1.409 |
| O2-C3 | 1.408 |
| C3-C4 | 1.515 |
| C4-C5 | 1.505 |
| C5=S6 | 1.633 |
| C5-O7 | 1.326 |
| O7-C8 | 1.430 |

| angle | value (degrees) |
| --- | --- |
| C1-O2-C3 | 111.5 |
| O2-C3-C4 | 107.9 |
| C3-C4-C5 | 110.7 |
| C4-C5-S6 | 123.8 |
| C4-C5-O7 | 110.7 |
| S6-C5-O7 | 125.5 |
| C5-O7-C8 | 117.7 |